## Conformers, computed (gas phase, atoms numbered as in the SMILES, hydrogens last, machine-learned potential, ±0.4 kJ/mol)

### CC(=O)c1cc(C=O)no1

| conformer | shape | energy above the lowest (kJ/mol) |
| --- | --- | --- |
| 1 | C1-C2-C4-C5 180°; C5-C6-C7-O8 0° | 0.0 |
| 2 | C1-C2-C4-C5 0°; C5-C6-C7-O8 0° | 6.8 |
| 3 | C1-C2-C4-C5 180°; C5-C6-C7-O8 -179° | 16.9 |
| 4 | C1-C2-C4-C5 1°; C5-C6-C7-O8 -178° | 27.0 |

### C=C[C@H](Cc1ccccc1)OC(C)=O

| conformer | shape | energy above the lowest (kJ/mol) |
| --- | --- | --- |
| 1 | C1-C2-C3-C4 121°; C2-C3-C4-C5 69°; C3-C4-C5-C6 -103°; C2-C3-O11-C12 -156°; C3-O11-C12-C13 -180° | 0.0 |
| 2 | C1-C2-C3-C4 -108°; C2-C3-C4-C5 73°; C3-C4-C5-C6 78°; C2-C3-O11-C12 -156°; C3-O11-C12-C13 179° | 0.3 |
| 3 | C1-C2-C3-C4 -127°; C2-C3-C4-C5 178°; C3-C4-C5-C6 95°; C2-C3-O11-C12 -90°; C3-O11-C12-C13 180° | 1.1 |
| 4 | C1-C2-C3-C4 -112°; C2-C3-C4-C5 -61°; C3-C4-C5-C6 -89°; C2-C3-O11-C12 -159°; C3-O11-C12-C13 179° | 2.6 |
| 5 | C1-C2-C3-C4 -113°; C2-C3-C4-C5 -58°; C3-C4-C5-C6 -87°; C2-C3-O11-C12 -157°; C3-O11-C12-C13 180° | 2.7 |

### C#C[C@H]1C[C@H](CCCO)O[C@H](C=O)N1

| conformer | shape | energy above the lowest (kJ/mol) |
| --- | --- | --- |
| 1 | C4-C5-C6-C7 -49°; C5-C6-C7-C8 -65°; C6-C7-C8-O9 77°; C7-C8-O9-H26 -69°; O10-C11-C12-O13 -160°; C2 on C3 axial; C6 on C5 equatorial; C12 on C11 equatorial; hydrogen bond O9-H···O10 1.94 Å | 0.0 |
| 2 | C4-C5-C6-C7 179°; C5-C6-C7-C8 -179°; C6-C7-C8-O9 62°; C7-C8-O9-H26 -180°; O10-C11-C12-O13 -117°; C2 on C3 axial; C6 on C5 equatorial; C12 on C11 equatorial | 3.9 |
| 3 | C4-C5-C6-C7 177°; C5-C6-C7-C8 180°; C6-C7-C8-O9 -61°; C7-C8-O9-H26 -63°; O10-C11-C12-O13 -161°; C2 on C3 axial; C6 on C5 equatorial; C12 on C11 equatorial | 4.9 |
| 4 | C4-C5-C6-C7 67°; C5-C6-C7-C8 177°; C6-C7-C8-O9 64°; C7-C8-O9-H26 -179°; O10-C11-C12-O13 -160°; C2 on C3 axial; C6 on C5 equatorial; C12 on C11 equatorial | 6.9 |
| 5 | C4-C5-C6-C7 -169°; C5-C6-C7-C8 -56°; C6-C7-C8-O9 70°; C7-C8-O9-H26 29°; O10-C11-C12-O13 18°; C2 on C3 axial; C6 on C5 equatorial; C12 on C11 equatorial; hydrogen bond O9-H···O10 2.26 Å | 7.0 |

### C#C[C@H]1C[C@@H](CCCO)O[C@@H](C=O)N1

| conformer | shape | energy above the lowest (kJ/mol) |
| --- | --- | --- |
| 1 | C4-C5-C6-C7 -163°; C5-C6-C7-C8 -73°; C6-C7-C8-O9 74°; C7-C8-O9-H26 -62°; O10-C11-C12-O13 158°; C2 on C3 equatorial; C6 on C5 equatorial; C12 on C11 equatorial; hydrogen bond O9-H···O10 1.85 Å | 0.0 |
| 2 | C4-C5-C6-C7 -179°; C5-C6-C7-C8 177°; C6-C7-C8-O9 -61°; C7-C8-O9-H26 -69°; O10-C11-C12-O13 119°; C2 on C3 equatorial; C6 on C5 equatorial; C12 on C11 equatorial | 0.6 |
| 3 | C4-C5-C6-C7 177°; C5-C6-C7-C8 59°; C6-C7-C8-O9 61°; C7-C8-O9-H26 -68°; O10-C11-C12-O13 119°; C2 on C3 equatorial; C6 on C5 equatorial; C12 on C11 equatorial | 4.7 |
| 4 | C4-C5-C6-C7 -178°; C5-C6-C7-C8 -176°; C6-C7-C8-O9 61°; C7-C8-O9-H26 60°; O10-C11-C12-O13 -8°; C2 on C3 equatorial; C6 on C5 equatorial; C12 on C11 equatorial | 4.8 |
| 5 | C4-C5-C6-C7 -179°; C5-C6-C7-C8 176°; C6-C7-C8-O9 61°; C7-C8-O9-H26 178°; O10-C11-C12-O13 -122°; C2 on C3 equatorial; C6 on C5 equatorial; C12 on C11 equatorial | 5.1 |

### CN(C)[C@]1(CN)O[C@H](O)C[C@H]2CCCC[C@H]21

| conformer | shape | energy above the lowest (kJ/mol) |
| --- | --- | --- |
| 1 | C1-N2-C4-C5 -84°; N2-C4-C5-N6 64°; C4-C5-N6-H25 73°; O7-C8-O9-H28 -47°; N2 on C4 axial; C5 on C4 equatorial; O9 on C8 axial; C12 on C11 equatorial; C15 on C16 axial; C10 on C11 axial; C4 on C16 equatorial; hydrogen bond O9-H···N2 1.91 Å | 0.0 |
| 2 | C1-N2-C4-C5 -75°; N2-C4-C5-N6 -87°; C4-C5-N6-H25 -51°; O7-C8-O9-H28 -54°; N2 on C4 axial; C5 on C4 equatorial; O9 on C8 axial; C12 on C11 equatorial; C15 on C16 axial; C10 on C11 axial; C4 on C16 equatorial; hydrogen bond O9-H···N2 1.95 Å | 13.5 |
| 3 | C1-N2-C4-C5 46°; N2-C4-C5-N6 63°; C4-C5-N6-H25 -170°; O7-C8-O9-H28 -47°; hydrogen bond O9-H···N2 1.92 Å | 22.6 |

### CN(C)[C@]1(CN)O[C@H](O)C[C@@H]2CCCC[C@@H]21

| conformer | shape | energy above the lowest (kJ/mol) |
| --- | --- | --- |
| 1 | C1-N2-C4-C5 152°; N2-C4-C5-N6 -56°; C4-C5-N6-H25 -71°; O7-C8-O9-H28 56°; N2 on C4 equatorial; C5 on C4 axial; O9 on C8 equatorial; C12 on C11 equatorial; C15 on C16 axial; C10 on C11 axial; C4 on C16 equatorial | 0.0 |
| 2 | C1-N2-C4-C5 149°; N2-C4-C5-N6 -58°; C4-C5-N6-H25 -66°; O7-C8-O9-H28 -60°; N2 on C4 equatorial; C5 on C4 axial; O9 on C8 equatorial; C12 on C11 equatorial; C15 on C16 axial; C10 on C11 axial; C4 on C16 equatorial | 1.2 |
| 3 | C1-N2-C4-C5 -56°; N2-C4-C5-N6 -168°; C4-C5-N6-H25 82°; O7-C8-O9-H28 55°; N2 on C4 equatorial; C5 on C4 axial; O9 on C8 equatorial; C12 on C11 equatorial; C15 on C16 axial; C10 on C11 axial; C4 on C16 equatorial | 18.7 |
| 4 | C1-N2-C4-C5 84°; N2-C4-C5-N6 63°; C4-C5-N6-H25 -46°; O7-C8-O9-H28 58°; N2 on C4 equatorial; C5 on C4 axial; O9 on C8 equatorial; C12 on C11 equatorial; C15 on C16 axial; C10 on C11 axial; C4 on C16 equatorial | 23.2 |
| 5 | C1-N2-C4-C5 -37°; N2-C4-C5-N6 -176°; C4-C5-N6-H25 63°; O7-C8-O9-H28 56° | 29.3 |